Electron affinities of radicals (calculated, isolated molecules, 298.15 K, from a machine-learned potential, ±1.9 kJ/mol)

radical: anion; electron affinity (kJ/mol)
[C]#CC=COCC=C: [C-]#CC=COCC=C; 271